Reaction enthalpies from bond strengths (computed, isolated molecules, 298.15 K, bond dissociation enthalpies in kJ/mol, ±2 kJ/mol):

C=C(C)PCCO + chloromethane, CCl → C=C(C)PCC + OCCl
Broken: C-C in C=C(C)PCCO 349.2, C-Cl in chloromethane, CCl 349.7
Formed: C-C in C=C(C)PCC 357.9, C-Cl in OCCl 348.1
ΔH = 698.9 - 706.0 = -7.1 kJ/mol

CSC1CCN(Cl)C1 + water, O → methanol, CO + SC1CCN(Cl)C1
Broken: C-S in CSC1CCN(Cl)C1 311.5, O-H in water, O 496.4
Formed: C-O in methanol, CO 384.1, S-H in SC1CCN(Cl)C1 366.1
ΔH = 807.9 - 750.2 = 57.7 kJ/mol